A distorted molecule: calculated positions (Å) and forces (kcal/mol/Å, ±0.2); atoms in the order of the SMILES, hydrogens last

C#CC(=O)CC(=O)C(=O)OC

Energy above the relaxed shape: 147.5 kcal/mol

17
positions, forces
C 3.207 2.729 0.250 -63.5 -22.6 -52.7
C 2.232 2.122 -0.265 165.1 109.6 84.7
C 1.132 1.404 -0.467 -42.1 -26.3 15.5
O 1.101 0.783 -1.474 -28.9 -56.9 -69.1
C 0.055 1.507 0.497 -179.2 95.2 -206.7
C -1.272 0.548 0.106 -64.8 25.9 -51.0
O -2.469 0.885 -0.405 169.9 -47.4 77.3
C -0.703 -0.955 0.424 -289.8 61.8 -232.1
O 0.131 -1.379 0.972 220.0 -78.8 162.9
O -1.494 -1.807 -0.528 -2.4 92.9 35.3
C -1.185 -3.134 -0.448 -287.4 33.6 107.3
H 3.976 3.470 0.204 5.1 -6.8 9.8
H -0.580 2.605 0.300 54.2 -61.1 19.4
H 0.016 1.275 1.394 30.2 -33.9 199.3
H -1.384 -3.518 0.538 -0.2 -1.1 22.1
H -0.340 -3.232 -0.582 342.8 -57.8 -71.4
H -1.853 -3.682 -0.992 -28.9 -26.3 -50.9

Bond to hydrogen, length, relaxed length, force on H away from its neighbour:
C1–H12 1.069 1.062 -1.5
C5–H13 1.284 1.089 -82.1
C5–H14 0.927 1.091 200.0
C11–H15 1.077 1.086 20.7
C11–H16 0.861 1.086 354.1
C11–H17 1.021 1.083 60.1